Reaction enthalpies from bond strengths (calculated, isolated molecules, 298.15 K, bond dissociation enthalpies in kJ/mol, ±2 kJ/mol)

NC(=O)C=CCCO + chloromethane (CCl) → CNC(=O)C=CCCO + hydrogen chloride (Cl): ΔH -0.9 kJ/mol
  broken: N-H in NC(=O)C=CCCO 471.6, C-Cl in chloromethane (CCl) 349.7
  formed: N-C in CNC(=O)C=CCCO 391.1, H-Cl in hydrogen chloride (Cl) 431.1

O=C(O)CC=CCBr + hydrogen fluoride (F) → O=C(O)CF + C=CCBr: ΔH 76.4 kJ/mol
  broken: C-C in O=C(O)CC=CCBr 408.7, F-H in hydrogen fluoride (F) 570.3
  formed: C-F in O=C(O)CF 435.2, C-H in C=CCBr 467.4

C=C(C)CC(N)C#N + ammonia (N) → N#CN + C=C(C)CCN: ΔH 43.6 kJ/mol
  broken: C-C in C=C(C)CC(N)C#N 465.6, N-H in ammonia (N) 448.6
  formed: C-N in N#CN 489.3, C-H in C=C(C)CCN 381.3